Computed geometry and vibrations (isolated molecules, Å, at the energy minimum):

COc1ccc(-c2cc(=O)[nH]c(=O)[nH]2)cc1, C11H10N2O3:

Harmonic vibrations (cm^-1): 43, 55, 82, 105, 145, 169, 184, 222, 252, 266, 326, 380, 396, 424, 480, 522, 526, 551, 563, 612, 622, 631, 655, 693, 736, 747, 769, 805, 830, 837, 857, 890, 963, 983, 1002, 1017, 1030, 1077, 1091, 1135, 1182, 1199, 1214, 1250, 1276, 1292, 1321, 1338, 1361, 1400, 1436, 1448, 1481, 1508, 1513, 1516, 1558, 1621, 1663, 1676, 1766, 1801, 3027, 3099, 3166, 3181, 3194, 3212, 3226, 3250, 3614, 3640
Zero-point energy: 527.0 kJ/mol
Entropy at 298.15 K (vibrations below 60 cm^-1 counted as 60): 483.3 J/(mol K)
Rotational constants (GHz): 1.438, 0.236, 0.208

26
COc1ccc(-c2cc(=O)[nH]c(=O)[nH]2)cc1
C -1.2652 1.2764 -1.2681
H -3.0432 3.3431 -1.7515
H 0.4269 -2.4454 1.2141
O 4.9401 -0.5229 0.2972
N 1.3154 -1.9899 1.0943
C 2.4117 -2.7529 1.4404
O 2.3125 -3.8455 1.9524
H -3.5906 1.8964 -2.6383
C 0.0988 -0.1114 0.1779
H -1.3559 1.8482 -2.1780
C -0.9888 -0.2336 1.0523
C -3.7306 2.4963 -1.7382
C -2.1909 0.3894 0.7774
H 0.7621 0.7324 -1.6755
C -0.0594 0.6470 -0.9779
C -2.3370 1.1477 -0.3868
H -3.0298 0.3107 1.4532
H -0.8860 -0.7919 1.9734
C 2.5888 -0.2162 0.1872
H 4.4387 -2.6785 1.3840
O -3.5519 1.7135 -0.5708
C 3.8139 -0.9205 0.5142
C 1.3852 -0.7607 0.4734
H -4.7518 2.8583 -1.6995
N 3.6125 -2.1534 1.1432
H 2.6740 0.7636 -0.2501

Cc1cc(=O)[nH]c(=O)[nH]1, C5H6N2O2:

Harmonic vibrations (cm^-1): 137, 139, 161, 205, 295, 386, 499, 517, 526, 570, 584, 636, 677, 741, 769, 835, 955, 980, 1045, 1062, 1071, 1192, 1251, 1352, 1402, 1423, 1436, 1485, 1491, 1529, 1699, 1774, 1806, 3045, 3111, 3160, 3249, 3614, 3645
Zero-point energy: 301.8 kJ/mol
Entropy at 298.15 K (vibrations below 60 cm^-1 counted as 60): 363.7 J/(mol K)
Rotational constants (GHz): 2.038, 1.845, 0.974

15
Cc1cc(=O)[nH]c(=O)[nH]1
O -2.3512 1.8208 -0.8115
C 1.2420 -0.1970 1.8057
C 0.3566 0.0014 0.6218
H -1.6307 0.1873 -2.5132
C -1.4416 1.0355 -0.6470
N -1.0921 0.1395 -1.6621
C -0.0996 -0.8118 -1.6331
H 1.3360 -1.5203 -0.4009
H 0.9851 0.5043 2.5928
O 0.1413 -1.5628 -2.5511
H 1.1392 -1.2114 2.1915
N 0.6057 -0.8311 -0.4471
H -0.8459 1.5762 1.3744
H 2.2853 -0.0461 1.5279
C -0.6301 0.9157 0.5520

N#CCc1cc(=O)[nH]c(=O)[nH]1, C6H5N3O2:

Harmonic vibrations (cm^-1): 33, 92, 143, 160, 202, 271, 348, 378, 431, 500, 524, 544, 580, 609, 675, 714, 738, 766, 834, 927, 943, 971, 1023, 1047, 1181, 1235, 1252, 1338, 1360, 1408, 1431, 1464, 1533, 1698, 1779, 1816, 2302, 3061, 3133, 3246, 3609, 3612
Zero-point energy: 298.5 kJ/mol
Entropy at 298.15 K (vibrations below 60 cm^-1 counted as 60): 402.5 J/(mol K)
Rotational constants (GHz): 1.886, 0.801, 0.585

16
N#CCc1cc(=O)[nH]c(=O)[nH]1
H -0.5629 -2.2696 -0.0048
C 0.6712 1.2030 -1.3247
C -0.1336 0.6058 2.7242
C -0.8999 -0.2121 1.7831
N 0.4747 1.2944 3.4251
H 1.0909 0.1581 -3.0123
H 0.1626 1.8190 0.5375
H -0.9561 -1.2341 2.1491
O 0.3987 -2.1551 -2.4864
C -0.2306 -1.3090 -0.3605
C 0.2993 -1.2270 -1.7143
O 1.0713 2.2758 -1.7072
N 0.7066 0.0558 -2.0853
N 0.1232 1.0141 -0.0676
H -1.9156 0.1854 1.7412
C -0.3000 -0.2046 0.4029

N#Cc1ccc(-c2cc(=O)[nH]c(=O)[nH]2)cc1, C11H7N3O2:

Harmonic vibrations (cm^-1): 49, 50, 78, 130, 149, 160, 170, 244, 263, 333, 394, 409, 443, 509, 523, 542, 550, 553, 594, 616, 633, 660, 693, 736, 750, 767, 776, 840, 858, 867, 887, 982, 996, 1002, 1016, 1040, 1089, 1134, 1202, 1224, 1252, 1270, 1299, 1337, 1352, 1403, 1432, 1435, 1514, 1551, 1604, 1659, 1679, 1773, 1808, 2284, 3190, 3201, 3214, 3216, 3250, 3610, 3639
Zero-point energy: 435.9 kJ/mol
Entropy at 298.15 K (vibrations below 60 cm^-1 counted as 60): 472.4 J/(mol K)
Rotational constants (GHz): 1.505, 0.243, 0.214

23
N#Cc1ccc(-c2cc(=O)[nH]c(=O)[nH]2)cc1
C -0.6306 1.2427 0.9890
C 0.1139 0.4151 0.1458
C -0.4844 -2.6688 -1.8762
H -1.1163 -1.4213 1.7782
H -1.5640 0.8863 1.4000
N 1.8162 5.3955 1.2502
C 1.4508 4.3222 1.0149
N -0.1167 -1.4156 -1.4237
H 1.9074 0.2515 -1.0369
H -1.3655 -4.3689 -1.2051
N -1.0850 -3.4454 -0.9129
O -0.2918 -3.0325 -3.0130
H 0.2381 -0.7981 -2.1335
C -0.9612 -1.7425 0.7624
C 1.3053 0.8915 -0.4065
C -0.3546 -0.9519 -0.1481
C -1.3821 -3.0877 0.4050
C -0.1938 2.5250 1.2785
H 2.6757 2.5389 -0.5384
C 0.9984 2.9928 0.7221
O -1.9366 -3.8713 1.1449
C 1.7499 2.1732 -0.1201
H -0.7728 3.1694 1.9231

NC(=O)c1cc(=O)[nH]c(=O)[nH]1, C5H5N3O3:

Harmonic vibrations (cm^-1): 39, 119, 154, 164, 188, 260, 338, 407, 421, 466, 527, 562, 578, 628, 647, 665, 685, 733, 766, 786, 839, 920, 1010, 1028, 1103, 1128, 1254, 1321, 1399, 1407, 1425, 1538, 1632, 1678, 1766, 1774, 1812, 3249, 3586, 3610, 3616, 3753
Zero-point energy: 299.0 kJ/mol
Entropy at 298.15 K (vibrations below 60 cm^-1 counted as 60): 402.5 J/(mol K)
Rotational constants (GHz): 1.740, 0.900, 0.594

16
NC(=O)c1cc(=O)[nH]c(=O)[nH]1
C -0.3341 -0.1275 -0.2479
N 0.7593 -0.1151 -1.0668
O -1.5155 -0.8274 -2.1588
C 1.0689 0.4600 1.6408
C 2.0382 0.1591 -0.6361
N -2.7507 -0.3977 -0.3115
H -2.8041 0.0323 0.5906
O 3.0019 0.1532 -1.3638
H -1.0702 0.1145 1.7460
C -1.5917 -0.4790 -0.9957
H 3.0302 0.6560 1.0669
H 0.6194 -0.3625 -2.0360
O 1.2726 0.7187 2.8077
C -0.2338 0.1406 1.0688
H -3.5989 -0.5717 -0.8188
N 2.1087 0.4466 0.7146